Isomers, computed (gas phase, 298.15 K):

C5H9NO2 (±0.4 kcal/mol):

isomer	enthalpy above the lowest of these (kcal/mol)
CC(=O)CCCN=O	48.5
NC(=O)C/C=C\CO	0.0

C5H9FO4 (±0.2 kcal/mol):

isomer	enthalpy above the lowest of these (kcal/mol)
COC(=O)C[C@H](O)[C@H](O)F	0.0
COC(=O)C[C@H](O)[C@@H](O)F	0.6

C10H9NO2S (±0.6 kcal/mol):

isomer	enthalpy above the lowest of these (kcal/mol)
CC(=O)Oc1ccc2c(S)c[nH]c2c1	0.0
COC(=O)Cc1cncc2ccsc12	3.7
N#Cc1ccc([C@H](O)C(=O)CS)cc1	17.8

C11H14ClN5O3 (±0.9 kcal/mol):

isomer	enthalpy above the lowest of these (kcal/mol)
NC[C@]1(C(=O)O)C[C@@H](NC(=O)Nc2cccnn2)[C@@H]1Cl	0.0
COC[C@H](c1ncc(NO)nn1)[C@H](C)c1nc(Cl)co1	80.7